Reaction enthalpies from bond strengths, computed (isolated molecules, 298.15 K, bond dissociation enthalpies in kcal/mol, ±0.5 kcal/mol)

C#CC1CC(=O)OC1=O + Cl (hydrogen chloride) -> C#CC1(Cl)CC(=O)OC1=O + [H][H] (hydrogen)
Broken: C-H in C#CC1CC(=O)OC1=O 82.3, Cl-H in Cl (hydrogen chloride) 103.0
Formed: C-Cl in C#CC1(Cl)CC(=O)OC1=O 60.2, H-H in [H][H] (hydrogen) 104.1
ΔH = 185.3 - 164.3 = 21.0 kcal/mol